## Bond dissociation enthalpies, computed (gas phase, 298.15 K, some bonds left out, ±0.6 kcal/mol)

### CSc1csnn1

bond: radicals formed, bond dissociation enthalpy (kcal/mol)
C-S: [CH3] + [S]c1csnn1, 69.0
C-S: C[S] + [c]1csnn1, 90.1
C-H: [CH2]Sc1csnn1 + [H], 95.5
C-H: CSc1[c]snn1 + [H], 119.5

### C=CC(O)C(=O)OCNC(C)=O

C-H: C=C[C](O)C(=O)OCNC(C)=O + [H], 74.2
C-C: C=C[CH]O + CC(=O)NCO[C]=O, 75.2
C-O: C=C[CH]C(=O)OCNC(C)=O + [OH], 77.1
C-C: [CH]=C + CC(=O)NCOC(=O)[CH]O, 85.9
C-O: C=CC(O)C([O])=O + [CH2]NC(C)=O, 89.9
C-C: C=CC(O)C(=O)OCN[C]=O + [CH3], 91.0
C-N: C=CC(O)C(=O)OC[NH] + C[C]=O, 98.6
C-N: [CH2]OC(=O)C(O)C=C + CC([NH])=O, 99.7
C-H: C=CC(O)C(=O)O[CH]NC(C)=O + [H], 100.1
C-H: [CH2]C(=O)NCOC(=O)C(O)C=C + [H], 101.1
N-H: C=CC(O)C(=O)OC[N]C(C)=O + [H], 111.0
O-H: C=CC([O])C(=O)OCNC(C)=O + [H], 111.6
C-H: C=[C]C(O)C(=O)OCNC(C)=O + [H], 111.7
C-H: [CH]=CC(O)C(=O)OCNC(C)=O + [H], 116.0

### CCOc1cc(S)c2ccccc2c1

C-O: [CH2]C + [O]c1cc(S)c2ccccc2c1, 65.3
S-H: CCOc1cc([S])c2ccccc2c1 + [H], 79.3
C-S: CCOc1c[c]c2ccccc2c1 + [SH], 88.0
C-C: [CH3] + [CH2]Oc1cc(S)c2ccccc2c1, 89.7
C-H: C[CH]Oc1cc(S)c2ccccc2c1 + [H], 96.5
C-H: [CH2]COc1cc(S)c2ccccc2c1 + [H], 102.8
C-O: CC[O] + Sc1c[c]cc2ccccc12, 103.4
C-H: CCOc1cc(S)c2[c]cccc2c1 + [H], 111.6
C-H: CCOc1cc(S)c2cc[c]cc2c1 + [H], 112.8
C-H: CCOc1cc(S)c2ccc[c]c2c1 + [H], 113.0
C-H: CCOc1cc(S)c2c[c]ccc2c1 + [H], 113.1
C-H: CCOc1[c]c2ccccc2c(S)c1 + [H], 114.0
C-H: CCOc1[c]c(S)c2ccccc2c1 + [H], 114.5

### C=Cc1ccc2cccc(C3CC3)c2c1

C-H: C=Cc1ccc2cccc([C]3CC3)c2c1 + [H], 95.1
C-H: C=[C]c1ccc2cccc(C3CC3)c2c1 + [H], 102.5
C-H: C=Cc1ccc2cccc(C3[CH]C3)c2c1 + [H], 108.7
C-H: [CH]=Cc1ccc2cccc(C3CC3)c2c1 + [H], 110.9
C-H: C=Cc1[c]cc2cccc(C3CC3)c2c1 + [H], 112.2
C-C: C=Cc1ccc2ccc[c]c2c1 + [CH]1CC1, 112.5
C-H: C=Cc1ccc2cc[c]c(C3CC3)c2c1 + [H], 112.6
C-H: C=Cc1ccc2c[c]cc(C3CC3)c2c1 + [H], 112.6
C-H: C=Cc1c[c]c2cccc(C3CC3)c2c1 + [H], 112.8
C-H: C=Cc1[c]c2c(C3CC3)cccc2cc1 + [H], 112.9
C-H: C=Cc1ccc2[c]ccc(C3CC3)c2c1 + [H], 113.2
C-C: [CH]=C + [c]1ccc2cccc(C3CC3)c2c1, 116.5